# Calculated deprotonation enthalpies (gas phase, 298.15 K, machine-learned potential, ±0.5 kcal/mol)

## CC(O)(C#N)c1ccco1

ion formed            atom  deprotonation enthalpy (kcal/mol)
CC([O-])(C#N)c1ccco1  O     350.3

## CC(O)(F)C#N

ion formed      atom  deprotonation enthalpy (kcal/mol)
CC([O-])(F)C#N  O     337.6

## CCC(C)(O)C#N

ion formed       atom  deprotonation enthalpy (kcal/mol)
CCC(C)([O-])C#N  O     355.3

## CCC(O)(C#N)Cc1ccc(C#N)cc1

ion formed                    atom  deprotonation enthalpy (kcal/mol)
CCC([O-])(C#N)Cc1ccc(C#N)cc1  O     343.2

## CCCC(O)(C#N)CC

ion formed         atom  deprotonation enthalpy (kcal/mol)
CCCC([O-])(C#N)CC  O     353.5

## CCCC(O)(C#N)c1ccc(C#N)cc1

ion formed                    atom  deprotonation enthalpy (kcal/mol)
CCCC([O-])(C#N)c1ccc(C#N)cc1  O     340.2